## Computed enthalpies of isomers of C6H9FO2 (gas phase, 298.15 K, ±0.19 kcal/mol)

isomer: relative enthalpy (kcal/mol)
CC(=O)[C@H]1CO[C@H](F)C1: 0.0
CC(=O)[C@H]1CO[C@@H](F)C1: 1.1